# Reaction energies, calculated (isolated molecules, 298.15 K, ±0.5 to 1.3 kcal/mol)

| reaction | type | reaction enthalpy (kcal/mol) |
| --- | --- | --- |
| CCCC(=O)N(C)CN(C)C + ClCl -> CN(C)CN(C)C(=O)CCCCl + Cl | chlorination of a saturated carbon | -29.8 |
| CCCC(=O)N(C)CN(C)C + C -> CC + CCC(=O)N(C)CN(C)C | exchange of groups with methane | 2.9 |
| CCCC(=O)N(C)CN(C)C + ClCl -> CC(Cl)CC(=O)N(C)CN(C)C + Cl | chlorination of a saturated carbon | -31.9 |
| CCCC(=O)N(C)CN(C)C + O -> CCCC(=O)O + CNCN(C)C | hydrolysis of the C(=O)-N bond | 5.6 |
| CN(C)c1cc(C=O)no1 + ClCl -> CN(CCl)c1cc(C=O)no1 + Cl | chlorination of a saturated carbon | -31.0 |
| CN(C)c1cc(C=O)no1 + O[N+](=O)[O-] -> CN(C)c1onc(C=O)c1[N+](=O)[O-] + O | nitration of the aromatic ring with nitric acid | -18.9 |
| CN(C)c1cc(C=O)no1 + OO -> CN(C)c1cc(C(=O)O)no1 + O | oxidation of the C(=O)-H group with hydrogen peroxide | -85.9 |
| CN(C)c1cc(C=O)no1 + [H][H] -> CN(C)c1cc(CO)no1 | hydrogenation of the C=O bond | -17.0 |
| CC(=O)c1ccccc1C(=O)c1cccc(C(=O)NC2CCC2)c1 + O -> CC(=O)c1ccccc1C(O)(O)c1cccc(C(=O)NC2CCC2)c1 | hydration of the carbonyl group | -3.6 |
| CC(=O)c1ccccc1C(=O)c1cccc(C(=O)NC2CCC2)c1 + O[N+](=O)[O-] -> CC(=O)c1cc([N+](=O)[O-])ccc1C(=O)c1cccc(C(=O)NC2CCC2)c1 + O | nitration of the aromatic ring with nitric acid | -28.1 |
| CC(=O)c1ccccc1C(=O)c1cccc(C(=O)NC2CCC2)c1 + [H][H] -> CC(O)c1ccccc1C(=O)c1cccc(C(=O)NC2CCC2)c1 | hydrogenation of the C=O bond | -13.7 |
| CC(=O)c1ccccc1C(=O)c1cccc(C(=O)NC2CCC2)c1 + ClCl -> CC(=O)c1ccccc1C(=O)c1cccc(C(=O)NC2CCC2Cl)c1 + Cl | chlorination of a saturated carbon | -30.4 |
| CS(=O)N1CC1 + ClCl -> CS(=O)N1CC1Cl + Cl | chlorination of a saturated carbon | -28.4 |
| CS(=O)N1CC1 + ClCl -> O=S(CCl)N1CC1 + Cl | chlorination of a saturated carbon | -23.4 |